Bond lengths and angles, calculated (isolated molecules, atoms numbered as in the SMILES, hydrogens last)

**NC(=O)[C@H]1C[C@H](C(F)(F)F)OC1=O**

bond	length (Å)
N1-C2	1.351
C2=O3	1.214
C2-C4	1.529
C4-C5	1.520
C5-C6	1.529
C6-C7	1.519
C7-F8	1.335
C7-F9	1.328
C7-F10	1.338
C6-O11	1.426
O11-C12	1.356
C12=O13	1.196
C12-C4	1.518
N1-H14	1.004
N1-H15	1.008
C4-H16	1.092
C5-H17	1.087
C5-H18	1.085
C6-H19	1.087

angle	value (degrees)
N1-C2-O3	124.4
N1-C2-C4	114.7
O3-C2-C4	120.8
C2-C4-C5	113.4
C2-C4-C12	113.8
C5-C4-C12	104.2
C4-C5-C6	103.1
C5-C6-C7	112.7
C5-C6-O11	106.9
C7-C6-O11	107.9
C6-C7-F8	109.9
C6-C7-F9	111.9
C6-C7-F10	111.2
F8-C7-F9	108.1

**FC(F)(F)c1c[nH]c(C(F)(F)F)n1**

bond	length (Å)
F1-C2	1.333
C2-F3	1.340
C2-F4	1.333
C2-C5	1.488
C5:C6	1.368
C6:N7	1.366
N7:C8	1.358
C8-C9	1.496
C9-F10	1.327
C9-F11	1.327
C9-F12	1.344
C8:N13	1.306
N13:C5	1.368
C6-H14	1.073
N7-H15	1.005

angle	value (degrees)
F1-C2-F3	107.6
F1-C2-F4	107.3
F1-C2-C5	112.1
F3-C2-F4	107.6
F3-C2-C5	109.9
F4-C2-C5	112.1
C2-C5-C6	127.1
C2-C5-N13	121.5
C6-C5-N13	111.4
C5-C6-N7	104.8
C6-N7-C8	106.9
N7-C8-C9	122.0
N7-C8-N13	112.6
C9-C8-N13	125.3

**C[S@](=O)C[C@H](O)[C@@H](O)C(F)(F)F**

bond	length (Å)
C1-S2	1.789
S2=O3	1.500
S2-C4	1.804
C4-C5	1.531
C5-O6	1.405
C5-C7	1.543
C7-O8	1.402
C7-C9	1.519
C9-F10	1.330
C9-F11	1.331
C9-F12	1.343
C1-H13	1.088
C1-H14	1.087
C1-H15	1.088
C4-H16	1.091
C4-H17	1.092
C5-H18	1.092
O6-H19	0.966
C7-H20	1.092
O8-H21	0.975

angle	value (degrees)
C1-S2-O3	105.4
C1-S2-C4	96.3
O3-S2-C4	106.3
S2-C4-C5	113.0
C4-C5-O6	110.3
C4-C5-C7	113.0
O6-C5-C7	110.6
C5-C7-O8	111.1
C5-C7-C9	111.5
O8-C7-C9	106.9
C7-C9-F10	112.8
C7-C9-F11	111.1
C7-C9-F12	109.9
F10-C9-F11	107.9